# Geometry and vibrations (calculated, gas phase, Å, at the energy minimum)

## COC(=O)C1=C[C@@H](F)C1, C6H7FO2

16
COC(=O)C1=C[C@@H](F)C1 C6H7FO2
H 0.008 1.389 1.767
H -2.780 -2.424 0.358
H 2.914 1.208 0.921
C 1.398 1.220 -0.678
C -2.239 -2.007 -0.483
F 1.900 2.930 0.996
O -0.608 -0.632 -2.012
C 1.920 1.587 0.686
H -2.911 -1.470 -1.147
C -0.515 -0.478 -0.820
O -1.280 -1.107 0.085
H 1.021 -0.070 1.934
H -1.734 -2.788 -1.044
H 1.711 1.459 -1.682
C 0.446 0.426 -0.164
C 0.749 0.758 1.283

Harmonic vibrations (cm^-1): 54, 89, 123, 149, 170, 313, 334, 386, 392, 507, 525, 728, 799, 822, 893, 945, 979, 1013, 1037, 1078, 1145, 1177, 1186, 1215, 1226, 1234, 1290, 1335, 1373, 1478, 1485, 1496, 1508, 1664, 1785, 3068, 3080, 3092, 3142, 3151, 3184, 3234
Zero-point energy: 77.0 kcal/mol
Entropy at 298.15 K (vibrations below 60 cm^-1 counted as 60): 390.9 J/(mol K)
Rotational constants (GHz): 4.809, 0.817, 0.726

## CCO[C@@]1(Cl)Cc2ccc([Si](C)(C)CC(F)(F)F)nc2C1, C14H19ClF3NOSi

40
CCO[C@@]1(Cl)Cc2ccc([Si](C)(C)CC(F)(F)F)nc2C1 C14H19ClF3NOSi
Si 0.159 3.185 -0.007
H 2.561 2.725 0.335
C -1.055 -6.249 1.110
H -0.876 -4.231 1.848
H -1.418 -2.092 0.941
H -1.429 2.808 1.830
H -0.166 2.063 -2.826
H -1.136 4.537 1.613
C -0.147 -3.098 -0.470
H -0.611 -6.879 0.343
N -0.152 0.482 0.155
H -0.500 4.515 -1.983
Cl 1.679 -3.279 -0.607
H -2.129 -6.200 0.940
C -0.461 -1.075 -1.664
H 0.556 5.442 -0.917
H -2.200 3.672 0.498
C -0.101 1.484 -0.760
O -0.726 -4.313 -0.212
H 1.597 2.125 1.675
F 2.383 5.242 1.088
C 1.740 2.976 1.008
H 1.242 4.220 -1.983
H 0.634 -4.911 1.216
C -0.325 -0.743 -0.311
C -0.404 -1.975 0.547
C 2.180 4.141 1.834
C -0.224 1.238 -2.128
C -1.287 3.594 1.089
C -0.408 -0.063 -2.600
C -0.447 -4.871 1.073
H -0.878 -6.706 2.082
C -0.642 -2.557 -1.817
F 3.330 3.907 2.483
C 0.387 4.456 -1.350
H -0.103 -2.995 -2.652
H -1.699 -2.817 -1.908
H 0.298 -1.963 1.376
H -0.494 -0.264 -3.660
F 1.274 4.471 2.770

Harmonic vibrations (cm^-1): 11, 18, 26, 42, 58, 70, 83, 104, 115, 133, 148, 169, 174, 180, 185, 188, 214, 238, 251, 282, 306, 318, 335, 346, 359, 367, 396, 412, 426, 507, 528, 540, 553, 582, 606, 644, 650, 681, 683, 692, 718, 748, 762, 778, 800, 826, 829, 846, 852, 856, 871, 877, 920, 925, 942, 978, 1021, 1060, 1078, 1096, 1132, 1138, 1138, 1159, 1185, 1190, 1208, 1220, 1234, 1242, 1250, 1267, 1279, 1292, 1296, 1309, 1316, 1322, 1355, 1407, 1430, 1437, 1456, 1459, 1461, 1463, 1467, 1470, 1473, 1482, 1494, 1510, 1532, 1609, 1641, 3030, 3031, 3034, 3034, 3046, 3054, 3059, 3080, 3112, 3116, 3118, 3122, 3129, 3131, 3135, 3138, 3141, 3177, 3193
Zero-point energy: 195.3 kcal/mol
Entropy at 298.15 K (vibrations below 60 cm^-1 counted as 60): 665.7 J/(mol K)
Rotational constants (GHz): 0.494, 0.107, 0.099

## NC(=O)C/C=C/Oc1ccccc1, C10H11NO2

24
NC(=O)C/C=C/Oc1ccccc1 C10H11NO2
C 3.097 -0.479 -2.767
C 0.386 -0.239 -0.535
H 4.734 -0.618 -1.566
H 3.218 -0.661 -0.716
O -0.082 -0.780 0.629
C -1.102 -0.113 1.264
H 1.216 -0.899 -3.601
C -1.181 -0.271 2.643
H -3.782 1.879 0.769
C 1.576 -0.408 -2.699
O 3.690 -0.404 -3.825
H -2.261 0.236 4.416
C -3.052 1.284 1.298
H -1.995 0.740 -0.496
H -0.442 -0.881 3.143
N 3.731 -0.592 -1.573
H 1.315 0.649 -2.788
C -2.200 0.356 3.344
H -3.926 1.631 3.226
C -3.137 1.141 2.676
C -2.039 0.653 0.580
C 0.950 -0.994 -1.474
H 0.976 -2.068 -1.335
H 0.311 0.840 -0.611

Harmonic vibrations (cm^-1): 26, 33, 52, 73, 81, 209, 232, 256, 292, 325, 342, 420, 481, 484, 515, 564, 568, 622, 633, 683, 704, 769, 825, 838, 845, 889, 911, 928, 967, 982, 1001, 1018, 1044, 1097, 1099, 1107, 1153, 1172, 1189, 1229, 1274, 1289, 1322, 1336, 1353, 1362, 1373, 1467, 1492, 1530, 1617, 1641, 1649, 1726, 1768, 3054, 3113, 3156, 3176, 3188, 3194, 3206, 3211, 3216, 3606, 3746
Zero-point energy: 121.1 kcal/mol
Entropy at 298.15 K (vibrations below 60 cm^-1 counted as 60): 467.2 J/(mol K)
Rotational constants (GHz): 2.922, 0.272, 0.257

## O=S(=O)(CBr)NCC(F)(F)F, C3H5BrF3NO2S

16
O=S(=O)(CBr)NCC(F)(F)F C3H5BrF3NO2S
H -0.630 2.090 1.263
Br 0.161 -1.186 -2.703
O -2.391 -1.434 -0.584
S -1.160 -1.162 0.071
H -0.062 -2.947 -0.954
O -0.885 -1.586 1.405
C 1.204 1.575 0.351
H 0.055 0.562 1.828
C -0.127 1.177 0.950
F 1.949 0.510 0.036
H 1.093 -1.671 -0.445
F 1.041 2.290 -0.766
F 1.897 2.315 1.216
N -0.960 0.445 0.033
C 0.139 -1.881 -0.914
H -1.323 0.905 -0.786

Harmonic vibrations (cm^-1): 33, 35, 75, 118, 135, 202, 220, 276, 312, 332, 371, 382, 492, 519, 540, 540, 582, 660, 687, 770, 837, 847, 881, 984, 1122, 1159, 1185, 1189, 1213, 1240, 1309, 1319, 1410, 1427, 1436, 1482, 1489, 3088, 3115, 3154, 3202, 3622
Zero-point energy: 62.9 kcal/mol
Entropy at 298.15 K (vibrations below 60 cm^-1 counted as 60): 453.8 J/(mol K)
Rotational constants (GHz): 0.910, 0.522, 0.384

## CO[C@@H]1CC[C@@H]2CCC[C@@]2(COc2ccc(SC)nc2)[C@@H]1CN, C18H28N2O2S

51
CO[C@@H]1CC[C@@H]2CCC[C@@]2(COc2ccc(SC)nc2)[C@@H]1CN C18H28N2O2S
H -2.545 -1.927 1.305
H 0.216 -2.827 0.477
H -1.838 -0.574 3.068
C -0.610 -2.788 1.186
H -2.391 1.652 3.381
H -1.893 -4.172 1.975
H 7.039 2.270 -2.951
C -1.159 0.075 2.510
C 0.072 0.051 0.315
C -2.438 0.587 0.577
H 0.013 -2.547 -3.246
H -3.576 1.126 -1.174
H -3.240 -1.114 -2.295
N 3.664 1.475 -1.175
C 2.329 2.856 0.834
C -2.024 -1.969 -0.742
H -1.748 -2.380 -3.354
H -0.202 -2.482 2.156
O -0.846 -1.884 -1.543
H 1.795 3.377 1.616
C 3.524 3.322 0.341
H -1.883 0.813 -1.499
H -1.453 2.510 0.659
C 2.493 1.020 -0.692
H 6.212 0.989 -2.028
C 6.098 1.958 -2.504
H -0.159 -0.069 2.917
C -3.082 -0.976 -1.224
H -1.042 -3.735 -2.445
H -0.795 2.202 2.898
H 5.324 1.899 -3.263
C -0.920 -2.680 -2.705
H -0.534 -4.826 1.378
H -3.095 2.533 1.301
H -3.303 0.155 1.101
C 4.164 2.591 -0.674
C -2.737 0.481 -0.905
N -1.232 -4.113 1.211
C -1.621 1.554 2.616
H -4.027 -1.229 -0.734
C -1.248 -0.286 1.016
H 3.969 4.231 0.722
H 2.127 0.107 -1.136
O 0.610 1.266 0.837
C -1.630 -1.750 0.726
C -2.184 1.939 1.229
H 0.794 -0.749 0.497
S 5.694 3.215 -1.288
H -0.056 0.139 -0.761
H -2.417 -2.987 -0.821
C 1.790 1.674 0.310

Harmonic vibrations (cm^-1): 20, 25, 42, 56, 67, 76, 94, 104, 120, 133, 142, 158, 173, 176, 192, 213, 226, 240, 251, 274, 290, 315, 335, 340, 345, 359, 403, 424, 433, 451, 469, 484, 524, 530, 575, 604, 636, 656, 685, 717, 745, 750, 767, 778, 825, 839, 853, 857, 872, 894, 901, 912, 922, 941, 974, 977, 984, 985, 990, 1007, 1021, 1032, 1041, 1066, 1070, 1076, 1088, 1100, 1127, 1130, 1135, 1141, 1160, 1164, 1182, 1187, 1188, 1204, 1220, 1225, 1250, 1264, 1270, 1282, 1290, 1305, 1309, 1310, 1323, 1331, 1337, 1342, 1358, 1358, 1365, 1368, 1384, 1389, 1400, 1413, 1420, 1429, 1441, 1463, 1477, 1482, 1484, 1486, 1493, 1497, 1503, 1510, 1517, 1518, 1520, 1526, 1601, 1644, 1659, 2954, 2990, 2994, 3002, 3020, 3033, 3035, 3036, 3039, 3056, 3060, 3062, 3066, 3074, 3083, 3095, 3097, 3105, 3116, 3123, 3132, 3157, 3162, 3189, 3201, 3205, 3499, 3586
Zero-point energy: 279.0 kcal/mol
Entropy at 298.15 K (vibrations below 60 cm^-1 counted as 60): 669.6 J/(mol K)
Rotational constants (GHz): 0.392, 0.121, 0.107

## O=C(O)[C@@H](CF)c1ccc(Cl)cc1, C9H8ClFO2

21
O=C(O)[C@@H](CF)c1ccc(Cl)cc1 C9H8ClFO2
C -1.886 -1.397 0.225
C 0.682 -0.168 -1.071
C 2.436 0.108 1.074
C 2.052 -0.195 -1.294
Cl 4.626 -0.087 -0.490
C 1.062 0.132 1.283
H -1.508 0.270 1.506
H 0.003 -0.257 -1.908
O -2.199 2.167 0.189
F -3.220 -1.416 0.595
H -1.823 -1.658 -0.830
H 2.449 -0.318 -2.290
H 0.680 0.264 2.286
H -2.596 2.759 -0.463
H -1.355 -2.133 0.828
C -2.000 0.992 -0.432
C -1.319 -0.012 0.472
H 3.125 0.218 1.897
C 0.174 -0.005 0.219
C 2.918 -0.057 -0.217
O -2.299 0.792 -1.579

Harmonic vibrations (cm^-1): 38, 44, 66, 98, 122, 161, 218, 272, 282, 345, 359, 416, 455, 497, 528, 596, 631, 658, 687, 731, 768, 833, 846, 857, 894, 967, 990, 1036, 1051, 1077, 1115, 1122, 1130, 1173, 1201, 1216, 1266, 1275, 1316, 1322, 1345, 1418, 1427, 1447, 1507, 1531, 1621, 1646, 1815, 3073, 3099, 3137, 3185, 3192, 3215, 3216, 3766
Zero-point energy: 97.6 kcal/mol
Entropy at 298.15 K (vibrations below 60 cm^-1 counted as 60): 460.9 J/(mol K)
Rotational constants (GHz): 1.578, 0.317, 0.305